Conformers (calculated, isolated molecules, atoms numbered as in the SMILES, hydrogens last, machine-learned potential, ±0.4 kJ/mol):

**CCSc1nnc(O)s1**

conformer,shape,ΔE (kJ/mol)
1,C1-C2-S3-C4 75°; C2-S3-C4-N5 7°; N6-C7-O8-H15 0°,0.00
2,C1-C2-S3-C4 179°; C2-S3-C4-N5 1°; N6-C7-O8-H15 0°,2.20
3,C1-C2-S3-C4 -76°; C2-S3-C4-N5 -7°; N6-C7-O8-H15 179°,18.25
4,C1-C2-S3-C4 -180°; C2-S3-C4-N5 0°; N6-C7-O8-H15 179°,20.56

**CCSc1nnccc1N(O)C(F)F**

conformer,shape,ΔE (kJ/mol)
1,C1-C2-S3-C4 -76°; C2-S3-C4-N5 -7°; C8-C9-N10-O11 -17°; C9-N10-O11-H22 -127°; C9-N10-C12-F13 -69°,0.00
2,C1-C2-S3-C4 79°; C2-S3-C4-N5 1°; C8-C9-N10-O11 -17°; C9-N10-O11-H22 -128°; C9-N10-C12-F13 -69°,0.47
3,C1-C2-S3-C4 179°; C2-S3-C4-N5 -1°; C8-C9-N10-O11 -17°; C9-N10-O11-H22 -126°; C9-N10-C12-F13 -70°,2.64
4,C1-C2-S3-C4 77°; C2-S3-C4-N5 5°; C8-C9-N10-O11 111°; C9-N10-O11-H22 117°; C9-N10-C12-F13 72°,8.51

**CCSc1nnoc1Oc1ncc(N)cc1NOC(C)(C)C**

conformer,shape,ΔE (kJ/mol)
1,C1-C2-S3-C4 67°; C2-S3-C4-N5 -89°; O7-C8-O9-C10 176°; C8-O9-C10-N11 -87°; C12-C13-N14-H29 -25°,0.00
2,C1-C2-S3-C4 -65°; C2-S3-C4-N5 -80°; O7-C8-O9-C10 -141°; C8-O9-C10-N11 43°; C12-C13-N14-H29 24°,1.74
3,C1-C2-S3-C4 -64°; C2-S3-C4-N5 -72°; O7-C8-O9-C10 111°; C8-O9-C10-N11 -51°; C12-C13-N14-H29 24°,2.93
4,C1-C2-S3-C4 68°; C2-S3-C4-N5 -80°; O7-C8-O9-C10 -128°; C8-O9-C10-N11 26°; C12-C13-N14-H29 -153°,7.56

**CCSc1snc(SC)c1[N+](=O)[O-]**

conformer,shape,ΔE (kJ/mol)
1,C1-C2-S3-C4 57°; C2-S3-C4-S5 -115°; N6-C7-S8-C9 4°; C7-C10-N11-O12 -7°,0.00
2,C1-C2-S3-C4 -177°; C2-S3-C4-S5 -114°; N6-C7-S8-C9 4°; C7-C10-N11-O12 -9°,2.84
3,C1-C2-S3-C4 -65°; C2-S3-C4-S5 -81°; N6-C7-S8-C9 8°; C7-C10-N11-O12 -25°,8.61

**CC[Si@](C)([C@@H](OC)P(C)C)n1nnc(C(N)=O)n1**

conformer,shape,ΔE (kJ/mol)
1,C1-C2-Si3-C4 -177°; C2-Si3-C5-O6 -56°; Si3-C5-O6-C7 -124°; Si3-C5-P8-C9 179°; C2-Si3-N11-N12 155°,0.00
2,C1-C2-Si3-C4 -48°; C2-Si3-C5-O6 50°; Si3-C5-O6-C7 -108°; Si3-C5-P8-C9 176°; C2-Si3-N11-N12 -111°,1.79
3,C1-C2-Si3-C4 -53°; C2-Si3-C5-O6 59°; Si3-C5-O6-C7 -110°; Si3-C5-P8-C9 74°; C2-Si3-N11-N12 -123°,3.35
4,C1-C2-Si3-C4 -51°; C2-Si3-C5-O6 -168°; Si3-C5-O6-C7 -112°; Si3-C5-P8-C9 -178°; C2-Si3-N11-N12 -148°,3.60
5,C1-C2-Si3-C4 71°; C2-Si3-C5-O6 -170°; Si3-C5-O6-C7 -112°; Si3-C5-P8-C9 -180°; C2-Si3-N11-N12 -144°,4.82

**CC[Si](C)(C)C(F)(F)c1ccc(NC(C)=O)c(C(=O)OC)c1**

conformer,shape,ΔE (kJ/mol)
1,C1-C2-Si3-C4 175°; C2-Si3-C6-F7 -180°; Si3-C6-C9-C10 88°; C11-C12-N13-C14 -1°; C12-N13-C14-C15 -178°; hydrogen bond N13-H···O19 1.82 Å,0.00
2,C1-C2-Si3-C4 -32°; C2-Si3-C6-F7 69°; Si3-C6-C9-C10 -83°; C11-C12-N13-C14 1°; C12-N13-C14-C15 -178°; hydrogen bond N13-H···O19 1.82 Å,0.22
3,C1-C2-Si3-C4 64°; C2-Si3-C6-F7 65°; Si3-C6-C9-C10 -86°; C11-C12-N13-C14 4°; C12-N13-C14-C15 -179°; hydrogen bond N13-H···O19 1.82 Å,0.64
4,C1-C2-Si3-C4 -47°; C2-Si3-C6-F7 -60°; Si3-C6-C9-C10 -88°; C11-C12-N13-C14 4°; C12-N13-C14-C15 179°; hydrogen bond N13-H···O19 1.82 Å,1.09
5,C1-C2-Si3-C4 63°; C2-Si3-C6-F7 58°; Si3-C6-C9-C10 -88°; C11-C12-N13-C14 -1°; C12-N13-C14-C15 -178°; hydrogen bond N13-H···O19 1.82 Å,1.10